Geometry (computed, isolated molecules, Å, at the energy minimum):

NCN[C@]1(C(=O)CNC(=O)Nc2ccccc2)CSC[C@H]1C(N)=O, C15H21N5O3S:

45
C15H21N5O3S
C 3.04 2.63 -1.39
H -2.28 -5.16 1.09
N 2.66 1.84 -0.25
C 1.15 0.40 0.89
C 0.33 1.64 -1.09
C -4.41 -4.75 -1.51
O 2.59 2.83 2.42
H 0.85 -2.16 1.51
H -0.35 3.46 3.32
H -1.13 2.08 1.90
H 1.97 -0.71 -0.79
C -2.69 -4.75 0.18
C -0.01 -2.25 -0.32
N 0.65 3.49 3.35
O 0.58 0.30 1.95
H 0.55 2.46 -1.77
O -0.14 -1.65 -1.38
H -5.33 -5.15 -1.92
C -3.76 -3.70 -2.15
S -1.36 1.82 -0.46
H 0.40 0.69 -1.61
C 0.67 2.87 0.98
H 3.13 4.53 -0.63
C 1.83 -0.82 0.28
C -3.87 -5.27 -0.34
H -2.07 -2.36 -2.14
H 3.17 2.14 0.58
N 1.06 -2.02 0.53
H 2.61 2.19 -2.29
H 2.77 4.49 -2.21
C 1.39 3.03 2.31
H -4.36 -6.09 0.17
H -0.58 -3.71 0.96
H 1.10 3.52 4.24
N -0.86 -3.22 0.13
H 2.81 -0.92 0.74
H 4.12 2.53 -1.48
C -0.84 2.70 1.06
C -2.04 -3.70 -0.47
N 2.59 4.03 -1.33
C 1.26 1.72 0.13
H -4.17 -3.28 -3.06
H 0.90 3.78 0.41
H -1.36 3.66 1.10
C -2.58 -3.17 -1.64

Rotational constants (GHz): 0.458, 0.107, 0.106

NCN[C@H]1Cc2cncnc2C[C@H]1[C@@H](N)Sc1nnccc1NN, C14H21N9S:

45
C14H21N9S
H 1.24 -2.67 -0.46
H 1.20 -0.66 -2.49
C 2.65 4.59 -0.05
C 1.13 0.31 -1.99
H 2.19 -0.36 -0.25
H -0.04 1.66 0.23
N -2.03 -1.29 5.50
S 0.11 -1.17 1.75
N -2.00 -2.56 0.91
N -1.36 -0.90 -3.45
H 3.25 0.58 -2.29
H 3.60 3.55 -2.95
C 1.20 0.05 -0.47
H -2.11 -0.82 -2.77
H 1.26 1.28 1.33
N 0.38 -2.24 -0.79
H -0.72 -1.59 -3.09
H 2.25 1.43 -3.45
H -0.39 -2.86 -0.58
H -2.39 -0.34 5.56
H -3.67 -2.81 4.34
H -0.68 -0.72 4.04
H -1.43 1.10 -3.97
C 3.13 3.53 -1.97
N -3.17 -3.21 1.02
C 1.84 2.49 -0.29
N -0.15 0.90 -2.35
H -4.65 -3.83 2.27
C -1.98 -2.05 3.26
C -1.42 -2.01 1.96
N -1.30 -1.47 4.31
C -3.17 -2.73 3.39
N 3.25 4.64 -1.24
H 2.75 5.48 0.57
H -0.84 -0.63 -0.37
H -0.06 1.91 -2.42
N 1.95 3.59 0.46
C 0.15 -1.00 -0.10
H -1.41 -1.44 6.28
C 2.43 2.41 -1.55
C -3.71 -3.29 2.23
H 0.07 0.25 -4.36
C 2.33 1.16 -2.40
C -0.70 0.37 -3.60
C 1.01 1.37 0.28

Rotational constants (GHz): 0.369, 0.123, 0.099

NCN[C@H]1Cc2cncnc2C[C@@H]1[C@H](N)Sc1nnccc1NN, C14H21N9S:

45
C14H21N9S
C 1.63 -3.73 -2.89
H -0.38 3.45 0.58
C -1.47 -0.30 -0.67
N 1.52 -1.40 -3.49
N 0.55 -4.45 -0.83
C -1.32 0.87 0.30
C 1.91 -2.64 -3.72
C -2.08 2.38 4.79
H 2.62 1.47 -1.67
C -1.63 1.57 2.71
C 2.15 1.94 -0.80
H -2.98 0.38 1.62
H -0.22 -4.23 -0.23
C 0.49 -2.14 -1.55
H -2.64 2.30 5.71
C -1.90 0.52 1.67
N 0.75 1.57 -0.84
C 0.07 2.70 1.23
C 0.12 1.38 0.46
H -1.47 -0.42 2.03
H 0.68 0.73 -1.40
H -1.05 -0.05 -1.64
H -2.97 -1.34 -1.57
H 0.33 -5.99 -2.08
N -1.20 3.38 4.71
H 0.68 0.65 1.06
H 2.65 1.56 0.09
C -0.69 2.57 2.51
H 2.49 -2.78 -4.62
N 0.65 -5.81 -1.13
N 0.81 -1.16 -2.38
H -1.91 1.68 -0.14
H 1.08 3.05 1.43
C 0.89 -3.49 -1.75
H 0.20 4.26 3.49
H 1.98 -4.72 -3.14
N 2.29 3.40 -0.79
H 3.27 3.65 -0.82
H -3.27 -1.00 -0.00
N -2.33 1.46 3.86
H 1.86 3.77 -1.63
S -0.42 -1.75 -0.09
N -2.85 -0.64 -0.85
H 1.62 -6.10 -1.06
C -0.52 3.46 3.57

Rotational constants (GHz): 0.389, 0.124, 0.104

NCNC[C@H]1C[C@H](N)N(C(F)(F)F)[C@H]1N, C7H16F3N5:

31
C7H16F3N5
C 2.97 -0.73 0.48
H -1.00 -0.39 2.55
H -2.74 2.03 -1.02
H 0.93 0.46 -1.08
H -1.32 -0.19 -2.25
N 0.57 -1.56 -1.09
H -0.61 -1.81 1.57
C 0.69 -0.32 -0.36
H 0.96 1.33 2.71
H 1.40 -1.74 -1.63
N 1.69 -0.26 0.73
F 3.09 -2.09 0.46
H 0.43 -2.35 -0.47
H -1.02 2.09 -1.42
N -2.19 2.02 -3.10
F 3.41 -0.31 -0.71
N -2.02 0.21 -1.64
H -0.56 1.08 0.64
H 2.30 0.57 3.23
H -1.97 -1.42 -0.38
H 1.54 -1.50 2.44
H -2.14 3.03 -3.22
C -1.98 1.65 -1.72
C 1.10 -0.58 2.06
H -2.72 0.01 0.30
C -0.38 -0.75 1.73
F 3.83 -0.33 1.42
H -3.11 1.72 -3.40
N 1.31 0.45 3.06
C -0.58 0.01 0.42
C -1.88 -0.33 -0.30

Rotational constants (GHz): 0.983, 0.338, 0.300

NCNC[C@H]1C[C@H](N)N(C(F)(F)F)[C@@H]1N, C7H16F3N5:

31
C7H16F3N5
H -1.39 -0.59 -1.86
C -0.94 -0.22 0.19
F 1.20 3.01 2.59
H 0.66 0.93 -0.65
C -0.96 -1.14 -1.02
C 1.13 2.47 1.36
H 0.79 -1.09 1.11
H 0.73 -2.24 -0.75
C -0.27 1.12 -0.11
F 2.33 1.87 1.16
H -0.72 -1.50 1.97
H -0.60 2.80 -1.20
C 0.41 -2.17 -2.74
H 2.38 -1.84 -3.03
H -1.91 2.27 -0.38
N -1.05 0.67 3.26
H -0.27 -3.03 -2.81
H 2.04 -3.38 -2.61
H 0.04 -1.42 -3.44
C -0.19 -0.72 1.41
N -1.10 1.97 -0.91
N 0.38 -1.56 -1.41
H -1.62 -1.99 -0.82
N 1.72 -2.60 -3.16
C -0.00 0.53 2.27
F 1.07 3.46 0.47
N 0.03 1.63 1.26
H 0.94 0.50 2.80
H -1.95 0.74 2.80
H -0.91 1.53 3.77
H -1.98 -0.01 0.45

Rotational constants (GHz): 0.903, 0.335, 0.304